**Calculated conformers (gas phase, atoms numbered as in the SMILES, hydrogens last, machine-learned potential, ±0.4 kJ/mol)**

C=C(C)CC(=O)C(=O)CCN:

| conformer | shape | ΔE (kJ/mol) |
| --- | --- | --- |
| 1 | C1-C2-C4-C5 -98°; C2-C4-C5-O6 -90°; C4-C5-C7-O8 14°; C5-C7-C9-C10 -179°; C7-C9-C10-N11 67° | 0.00 |
| 2 | C1-C2-C4-C5 -110°; C2-C4-C5-O6 2°; C4-C5-C7-O8 26°; C5-C7-C9-C10 88°; C7-C9-C10-N11 -51° | 0.74 |
| 3 | C1-C2-C4-C5 106°; C2-C4-C5-O6 101°; C4-C5-C7-O8 -20°; C5-C7-C9-C10 -91°; C7-C9-C10-N11 58° | 0.92 |
| 4 | C1-C2-C4-C5 99°; C2-C4-C5-O6 97°; C4-C5-C7-O8 -27°; C5-C7-C9-C10 -71°; C7-C9-C10-N11 -62° | 1.38 |
| 5 | C1-C2-C4-C5 -110°; C2-C4-C5-O6 1°; C4-C5-C7-O8 -5°; C5-C7-C9-C10 180°; C7-C9-C10-N11 66° | 1.81 |

C=C(C)CC(=O)C(=O)CCOC:

| conformer | shape | ΔE (kJ/mol) |
| --- | --- | --- |
| 1 | C1-C2-C4-C5 109°; C2-C4-C5-O6 1°; C4-C5-C7-O8 -38°; C5-C7-C9-C10 -41°; C7-C9-C10-O11 -43° | 0.00 |
| 2 | C1-C2-C4-C5 -115°; C2-C4-C5-O6 14°; C4-C5-C7-O8 -33°; C5-C7-C9-C10 -43°; C7-C9-C10-O11 -41° | 0.28 |
| 3 | C1-C2-C4-C5 -115°; C2-C4-C5-O6 8°; C4-C5-C7-O8 -31°; C5-C7-C9-C10 -84°; C7-C9-C10-O11 54° | 2.60 |
| 4 | C1-C2-C4-C5 -111°; C2-C4-C5-O6 2°; C4-C5-C7-O8 2°; C5-C7-C9-C10 -180°; C7-C9-C10-O11 -179° | 3.52 |

C=C(C)CC(=O)C(=O)CF:

| conformer | shape | ΔE (kJ/mol) |
| --- | --- | --- |
| 1 | C1-C2-C4-C5 -97°; C2-C4-C5-O6 -89°; C4-C5-C7-O8 13°; C5-C7-C9-F10 179° | 0.00 |
| 2 | C1-C2-C4-C5 -112°; C2-C4-C5-O6 4°; C4-C5-C7-O8 0°; C5-C7-C9-F10 180° | 2.29 |
| 3 | C1-C2-C4-C5 110°; C2-C4-C5-O6 -2°; C4-C5-C7-O8 -3°; C5-C7-C9-F10 -179° | 2.32 |
| 4 | C1-C2-C4-C5 105°; C2-C4-C5-O6 108°; C4-C5-C7-O8 -46°; C5-C7-C9-F10 -42° | 4.72 |
| 5 | C1-C2-C4-C5 -103°; C2-C4-C5-O6 89°; C4-C5-C7-O8 -7°; C5-C7-C9-F10 -180° | 5.56 |

C=C(C)CC(=O)C(=O)CN:

| conformer | shape | ΔE (kJ/mol) |
| --- | --- | --- |
| 1 | C1-C2-C4-C5 -98°; C2-C4-C5-O6 -92°; C4-C5-C7-O8 19°; C5-C7-C9-N10 -180°; C7-C9-N10-H20 -54° | 0.00 |
| 2 | C1-C2-C4-C5 -49°; C2-C4-C5-O6 112°; C4-C5-C7-O8 -15°; C5-C7-C9-N10 180°; C7-C9-N10-H20 -60° | 2.20 |
| 3 | C1-C2-C4-C5 111°; C2-C4-C5-O6 -2°; C4-C5-C7-O8 -3°; C5-C7-C9-N10 -179°; C7-C9-N10-H20 -58° | 2.42 |
| 4 | C1-C2-C4-C5 -98°; C2-C4-C5-O6 -89°; C4-C5-C7-O8 12°; C5-C7-C9-N10 -168°; C7-C9-N10-H20 -156° | 2.74 |